# Conformers (computed, isolated molecules, atoms numbered as in the SMILES, hydrogens last, ±0.1 kcal/mol)

## O=[N+]([O-])[C@H]1CN([N+](=O)[O-])CCO1

conformer	shape	ΔE (kcal/mol)
1	O1-N2-C4-C5 -100°; C5-N6-N7-O8 159°	0.00
2	O1-N2-C4-C5 67°; C5-N6-N7-O8 -167°	0.10
3	O1-N2-C4-C5 114°; C5-N6-N7-O8 24°	0.54
4	O1-N2-C4-C5 -101°; C5-N6-N7-O8 165°	0.78

19
O=[N+]([O-])[C@H]1CN([N+](=O)[O-])CCO1 conformer 1, 0.00 kcal/mol
O -2.9516 1.1591 0.9794
N -1.9979 1.7222 0.4877
O -1.7431 2.9159 0.5501
C -0.9669 0.8997 -0.2398
C 0.1957 0.6931 0.7196
N 1.1374 -0.1866 0.0394
N 2.3499 -0.3380 0.7268
O 3.0066 -1.3270 0.4625
O 2.6619 0.5549 1.4913
C 0.5565 -1.4455 -0.4206
C -0.6214 -1.1043 -1.3077
O -1.5637 -0.2892 -0.6200
H -0.6653 1.5053 -1.0967
H 0.6727 1.6414 0.9376
H -0.1756 0.2413 1.6454
H 0.2304 -2.0523 0.4293
H 1.3046 -1.9923 -0.9841
H -0.2751 -0.5915 -2.2099
H -1.1551 -2.0062 -1.5902

19
O=[N+]([O-])[C@H]1CN([N+](=O)[O-])CCO1 conformer 2, 0.10 kcal/mol
O -0.2446 -0.7849 3.1858
N 0.3205 -1.1539 2.1683
O 1.3892 -1.7287 2.1038
C -0.3969 -0.7819 0.8735
C -0.3380 0.7495 0.7668
N -0.3993 1.1319 -0.6310
N -1.6696 0.9757 -1.2022
O -1.7435 1.0341 -2.4131
O -2.6056 0.8603 -0.4284
C 0.7079 0.6018 -1.4355
C 1.2484 -0.6705 -0.7791
O 0.1645 -1.4061 -0.2139
H -1.4105 -1.1473 1.0037
H 0.6147 1.1228 1.1409
H -1.1383 1.2106 1.3291
H 0.3208 0.4030 -2.4283
H 1.4866 1.3599 -1.5119
H 1.9899 -0.4549 -0.0099
H 1.7037 -1.3212 -1.5187

19
O=[N+]([O-])[C@H]1CN([N+](=O)[O-])CCO1 conformer 3, 0.54 kcal/mol
O 0.6640 3.3698 -0.5546
N 1.0025 2.4134 0.1233
O 1.9763 2.3532 0.8520
C 0.1610 1.1742 0.0100
C 1.0018 0.0786 -0.6336
N 0.2641 -1.1782 -0.5875
N -0.7203 -1.3047 -1.5776
O -0.5800 -0.6359 -2.5861
O -1.6037 -2.1176 -1.3729
C -0.1964 -1.5119 0.7629
C -0.9924 -0.3552 1.3342
O -0.2129 0.8397 1.3105
H -0.6954 1.4541 -0.6063
H 1.9031 -0.0601 -0.0398
H 1.2612 0.3179 -1.6582
H 0.7027 -1.6756 1.3543
H -0.7769 -2.4260 0.7268
H -1.9165 -0.2102 0.7652
H -1.2424 -0.5257 2.3773

19
O=[N+]([O-])[C@H]1CN([N+](=O)[O-])CCO1 conformer 4, 0.78 kcal/mol
O 0.3453 1.3608 -2.7467
N -0.5958 0.6650 -2.4195
O -1.2888 -0.0160 -3.1578
C -0.9298 0.5534 -0.9324
C -0.3535 -0.7975 -0.4910
N -0.1450 -0.7098 0.9379
N -0.1076 -1.8919 1.6398
O 0.3513 -1.8277 2.7685
O -0.5622 -2.8856 1.0976
C 0.7147 0.3576 1.4449
C 0.8388 1.3965 0.3419
O -0.4412 1.6315 -0.2384
H -2.0144 0.5718 -0.8947
H -1.0573 -1.5919 -0.7037
H 0.5797 -1.0085 -1.0226
H 1.6968 -0.0328 1.7171
H 0.2562 0.7850 2.3327
H 1.1645 2.3453 0.7553
H 1.5482 1.0947 -0.4286

## CC(C)[C@]12CC[C@H]([C@@H](CO)C(=O)O)C[C@H]1CNC2

conformer	shape	ΔE (kcal/mol)
1	C1-C2-C4-C5 -65°; C6-C7-C8-C9 -74°; C7-C8-C9-O10 60°; C8-C9-O10-H34 64°; C7-C8-C11-O12 -116°; hydrogen bond O10-H···O12 2.16 Å	0.00
2	C1-C2-C4-C5 -66°; C6-C7-C8-C9 55°; C7-C8-C9-O10 -169°; C8-C9-O10-H34 -44°; C7-C8-C11-O12 -27°	2.03
3	C1-C2-C4-C5 161°; C6-C7-C8-C9 41°; C7-C8-C9-O10 -168°; C8-C9-O10-H34 -167°; C7-C8-C11-O12 -3°; C2 on C4 axial; C18 on C4 equatorial; C8 on C7 equatorial; C16 on C15 axial; hydrogen bond O13-H···O10 1.82 Å	2.55
4	C1-C2-C4-C5 50°; C6-C7-C8-C9 58°; C7-C8-C9-O10 47°; C8-C9-O10-H34 57°; C7-C8-C11-O12 113°; C2 on C4 axial; C18 on C4 equatorial; C8 on C7 equatorial; C16 on C15 axial	2.60
5	C1-C2-C4-C5 162°; C6-C7-C8-C9 55°; C7-C8-C9-O10 51°; C8-C9-O10-H34 55°; C7-C8-C11-O12 -78°; C2 on C4 axial; C18 on C4 equatorial; C8 on C7 equatorial; C16 on C15 axial; hydrogen bond O10-H···O12 2.08 Å	2.64

## CC(C)[C@]12CC[C@@H]([C@H](CO)C(=O)O)C[C@H]1CNC2

conformer	shape	ΔE (kcal/mol)
1	C1-C2-C4-C5 -48°; C6-C7-C8-C9 -148°; C7-C8-C9-O10 -60°; C8-C9-O10-H34 -63°; C7-C8-C11-O12 107°; C2 on C4 equatorial; C18 on C4 axial; C8 on C7 equatorial; C16 on C15 equatorial; hydrogen bond O10-H···O12 2.12 Å	0.00
2	C1-C2-C4-C5 -47°; C6-C7-C8-C9 52°; C7-C8-C9-O10 156°; C8-C9-O10-H34 61°; C7-C8-C11-O12 -10°; C2 on C4 equatorial; C18 on C4 axial; C8 on C7 equatorial; C16 on C15 equatorial	1.39
3	C1-C2-C4-C5 -48°; C6-C7-C8-C9 72°; C7-C8-C9-O10 -60°; C8-C9-O10-H34 -66°; C7-C8-C11-O12 -58°; C2 on C4 equatorial; C18 on C4 axial; C8 on C7 equatorial; C16 on C15 equatorial	1.95
4	C1-C2-C4-C5 -48°; C6-C7-C8-C9 -57°; C7-C8-C9-O10 84°; C8-C9-O10-H34 178°; C7-C8-C11-O12 55°; C2 on C4 equatorial; C18 on C4 axial; C8 on C7 equatorial; C16 on C15 equatorial	3.09
5	C1-C2-C4-C5 75°; C6-C7-C8-C9 -56°; C7-C8-C9-O10 171°; C8-C9-O10-H34 41°; C7-C8-C11-O12 -157°; C2 on C4 equatorial; C18 on C4 axial; C8 on C7 equatorial; C16 on C15 equatorial; hydrogen bond O10-H···O12 2.13 Å	3.89

## CC(C)[C@]12CC[C@@H]([C@H](CO)C(=O)O)C[C@@H]1CNC2

conformer	shape	ΔE (kcal/mol)
1	C1-C2-C4-C5 -43°; C6-C7-C8-C9 -55°; C7-C8-C9-O10 -50°; C8-C9-O10-H34 -54°; C7-C8-C11-O12 73°; C2 on C4 axial; C18 on C4 equatorial; C8 on C7 axial; C16 on C15 equatorial; hydrogen bond O10-H···O12 2.12 Å	0.00
2	C1-C2-C4-C5 60°; C6-C7-C8-C9 -58°; C7-C8-C9-O10 -50°; C8-C9-O10-H34 -53°; C7-C8-C11-O12 74°; hydrogen bond O10-H···O12 2.11 Å	2.43
3	C1-C2-C4-C5 164°; C6-C7-C8-C9 -57°; C7-C8-C9-O10 -168°; C8-C9-O10-H34 74°; C7-C8-C11-O12 84°	2.50
4	C1-C2-C4-C5 -55°; C6-C7-C8-C9 66°; C7-C8-C9-O10 78°; C8-C9-O10-H34 172°; C7-C8-C11-O12 115°	3.87
5	C1-C2-C4-C5 65°; C6-C7-C8-C9 51°; C7-C8-C9-O10 156°; C8-C9-O10-H34 60°; C7-C8-C11-O12 -9°	3.98

## C#Cc1ccc2nc(C(=O)O)[nH]c2c1

conformer	shape	ΔE (kcal/mol)
1	N7-C8-C9-O10 -180°; C8-C9-O11-H18 0°; hydrogen bond O11-H···N7 2.15 Å	0.00
2	N7-C8-C9-O10 -180°; C8-C9-O11-H18 -180°	2.47
3	N7-C8-C9-O10 0°; C8-C9-O11-H18 180°	4.53

## C[C@H]1C[C@@H]2SCNC[C@H]2C[C@H](S(=O)(=O)C2CCC2)[C@H]1CO

conformer	shape	ΔE (kcal/mol)
1	C10-C11-S12-O13 -172°; C11-S12-C15-C16 71°; C11-C19-C20-O21 -38°; C19-C20-O21-H48 -46°; hydrogen bond O21-H···O13 1.95 Å	0.00
2	C10-C11-S12-O13 152°; C11-S12-C15-C16 161°; C11-C19-C20-O21 43°; C19-C20-O21-H48 -90°; C3 on C4 equatorial; C10 on C9 equatorial; hydrogen bond O21-H···O13 2.07 Å	0.56
3	C10-C11-S12-O13 32°; C11-S12-C15-C16 -180°; C11-C19-C20-O21 -86°; C19-C20-O21-H48 85°; C3 on C4 equatorial; C10 on C9 equatorial; hydrogen bond O21-H···O14 1.88 Å	0.80
4	C10-C11-S12-O13 167°; C11-S12-C15-C16 167°; C11-C19-C20-O21 55°; C19-C20-O21-H48 -86°; hydrogen bond O21-H···O13 1.89 Å	1.36
5	C10-C11-S12-O13 -42°; C11-S12-C15-C16 67°; C11-C19-C20-O21 -60°; C19-C20-O21-H48 -65°	1.97